**Geometry of C#CCC[C@@](N)(O)Br, C5H8BrNO (computed, isolated molecules, Å, at the energy minimum)**

16
C#CCC[C@@](N)(O)Br C5H8BrNO
C -0.2708 0.3445 1.0363
H -0.6038 0.5240 2.9924
H -1.1121 -1.2586 -0.0075
H 1.4483 -0.3417 0.5698
C -0.9532 -0.1978 -0.2103
N -1.1095 0.2745 2.1540
H -1.9293 0.2786 -0.2906
H -1.9196 0.8665 2.0544
C -0.2174 -0.0193 -1.5382
H 3.2131 -1.4876 -1.5425
H -0.8089 -0.4942 -2.3212
C 1.1257 -0.5997 -1.5531
H -0.1447 1.0405 -1.7770
C 2.2361 -1.0708 -1.5360
Br 0.1342 2.3772 0.6028
O 0.9118 -0.2362 1.3668

Rotational constants (GHz): 1.906, 1.001, 0.851